# Bond strengths, computed (gas phase, 298.15 K, ±2 kJ/mol)

## O=CCC(CCBr)C(=O)O

bond  radicals formed                               bond dissociation enthalpy (kJ/mol)
C-C   [CH]=O (formyl radical) + [CH2]C(CCBr)C(=O)O  351.1
C-C   [CH2]C=O + O=C(O)[CH]CCBr                     320.3
C-C   O=CC[CH]C(=O)O + [CH2]CBr                     340.2
C-C   [CH2]C(CC=O)C(=O)O + [CH2]Br                  376.4
C-Br  [CH2]CC(CC=O)C(=O)O + [Br] (bromine atom)     301.4
C-C   O=CC[CH]CCBr + O=[C]O                         386.0
C-O   O=[C]C(CC=O)CCBr + [OH] (hydroxyl radical)    459.5
C-H   O=[C]CC(CCBr)C(=O)O + [H] (hydrogen atom)     376.7
C-H   O=C[CH]C(CCBr)C(=O)O + [H] (hydrogen atom)    387.4
C-H   O=CC[C](CCBr)C(=O)O + [H] (hydrogen atom)     381.9
C-H   O=CCC([CH]CBr)C(=O)O + [H] (hydrogen atom)    408.3
C-H   O=CCC(C[CH]Br)C(=O)O + [H] (hydrogen atom)    414.6
O-H   [O]C(=O)C(CC=O)CCBr + [H] (hydrogen atom)     461.6

## CSCNc1cccc(Br)c1

bond  radicals formed                             bond dissociation enthalpy (kJ/mol)
C-S   [CH3] (methyl radical) + [S]CNc1cccc(Br)c1  309.3
C-S   C[S] + [CH2]Nc1cccc(Br)c1                   271.1
C-N   [CH2]SC + [NH]c1cccc(Br)c1                  280.0
C-N   CSC[NH] + Brc1c[c]ccc1                      421.3
C-Br  CSCNc1c[c]ccc1 + [Br] (bromine atom)        344.3
C-H   [CH2]SCNc1cccc(Br)c1 + [H] (hydrogen atom)  394.8
C-H   CS[CH]Nc1cccc(Br)c1 + [H] (hydrogen atom)   369.4
N-H   CSC[N]c1cccc(Br)c1 + [H] (hydrogen atom)    374.0
C-H   CSCNc1[c]ccc(Br)c1 + [H] (hydrogen atom)    472.9
C-H   CSCNc1c[c]cc(Br)c1 + [H] (hydrogen atom)    470.9
C-H   CSCNc1cc[c]c(Br)c1 + [H] (hydrogen atom)    481.3
C-H   CSCNc1[c]c(Br)ccc1 + [H] (hydrogen atom)    476.1

## CC(C)(C)c1ccc2cccc(C(N)=O)c2c1

bond  radicals formed                                           bond dissociation enthalpy (kJ/mol)
C-C   [CH3] (methyl radical) + C[C](C)c1ccc2cccc(C(N)=O)c2c1    314.9
C-C   C[C](C)C (tert-butyl radical) + NC(=O)c1cccc2cc[c]cc12    415.1
C-C   CC(C)(C)c1ccc2ccc[c]c2c1 + N[C]=O                         415.9
C-N   CC(C)(C)c1ccc2cccc([C]=O)c2c1 + [NH2] (amino radical)     403.4
C-H   [CH2]C(C)(C)c1ccc2cccc(C(N)=O)c2c1 + [H] (hydrogen atom)  427.5
C-H   CC(C)(C)c1[c]cc2cccc(C(N)=O)c2c1 + [H] (hydrogen atom)    465.9
C-H   CC(C)(C)c1c[c]c2cccc(C(N)=O)c2c1 + [H] (hydrogen atom)    471.8
C-H   CC(C)(C)c1ccc2[c]ccc(C(N)=O)c2c1 + [H] (hydrogen atom)    472.9
C-H   CC(C)(C)c1ccc2c[c]cc(C(N)=O)c2c1 + [H] (hydrogen atom)    472.7
C-H   CC(C)(C)c1ccc2cc[c]c(C(N)=O)c2c1 + [H] (hydrogen atom)    465.5
N-H   CC(C)(C)c1ccc2cccc(C([NH])=O)c2c1 + [H] (hydrogen atom)   467.9
C-H   CC(C)(C)c1[c]c2c(C(N)=O)cccc2cc1 + [H] (hydrogen atom)    457.6

## C=CCCC(CN)CS

bond  radicals formed                            bond dissociation enthalpy (kJ/mol)
C-C   [CH]=C (vinyl radical) + [CH2]CC(CN)CS     413.4
C-C   [CH2]C=C (allyl radical) + [CH2]C(CN)CS    307.0
C-C   [CH2]CC=C + NC[CH]CS                       360.9
C-C   C=CCC[CH]CS + [CH2]N                       331.5
C-N   [CH2]C(CS)CCC=C + [NH2] (amino radical)    358.3
C-C   C=CCC[CH]CN + [CH2]S                       344.0
C-S   [CH2]C(CN)CCC=C + [SH] (sulfanyl radical)  312.9
C-H   [CH]=CCCC(CN)CS + [H] (hydrogen atom)      464.5
C-H   C=[C]CCC(CN)CS + [H] (hydrogen atom)       451.2
C-H   C=C[CH]CC(CN)CS + [H] (hydrogen atom)      353.4
C-H   C=CC[CH]C(CN)CS + [H] (hydrogen atom)      410.9
C-H   C=CCC[C](CN)CS + [H] (hydrogen atom)       397.0
C-H   C=CCCC([CH]N)CS + [H] (hydrogen atom)      378.6
N-H   C=CCCC(C[NH])CS + [H] (hydrogen atom)      413.2
C-H   C=CCCC([CH]S)CN + [H] (hydrogen atom)      390.8
S-H   C=CCCC(CN)C[S] + [H] (hydrogen atom)       361.9

## CC(C)COc1cccc(Cc2ccccc2)c1

bond  radicals formed                                         bond dissociation enthalpy (kJ/mol)
C-C   [CH3] (methyl radical) + C[CH]COc1cccc(Cc2ccccc2)c1     371.7
C-C   C[CH]C (isopropyl radical) + [CH2]Oc1cccc(Cc2ccccc2)c1  364.2
C-O   [CH2]C(C)C + [O]c1cccc(Cc2ccccc2)c1                     283.4
C-O   CC(C)C[O] + [c]1cccc(Cc2ccccc2)c1                       427.2
C-C   CC(C)COc1c[c]ccc1 + [CH2]c1ccccc1 (benzyl radical)      379.2
C-C   [CH2]c1cccc(OCC(C)C)c1 + [c]1ccccc1 (phenyl radical)    379.3
C-H   [CH2]C(C)COc1cccc(Cc2ccccc2)c1 + [H] (hydrogen atom)    426.2
C-H   C[C](C)COc1cccc(Cc2ccccc2)c1 + [H] (hydrogen atom)      410.2
C-H   CC(C)[CH]Oc1cccc(Cc2ccccc2)c1 + [H] (hydrogen atom)     403.7
C-H   CC(C)COc1[c]ccc(Cc2ccccc2)c1 + [H] (hydrogen atom)      473.4
C-H   CC(C)COc1c[c]cc(Cc2ccccc2)c1 + [H] (hydrogen atom)      470.1
C-H   CC(C)COc1cc[c]c(Cc2ccccc2)c1 + [H] (hydrogen atom)      474.8
C-H   CC(C)COc1cccc([CH]c2ccccc2)c1 + [H] (hydrogen atom)     347.0
C-H   CC(C)COc1cccc(Cc2[c]cccc2)c1 + [H] (hydrogen atom)      471.4
C-H   CC(C)COc1cccc(Cc2c[c]ccc2)c1 + [H] (hydrogen atom)      470.8
C-H   CC(C)COc1cccc(Cc2cc[c]cc2)c1 + [H] (hydrogen atom)      472.1
C-H   CC(C)COc1[c]c(Cc2ccccc2)ccc1 + [H] (hydrogen atom)      471.4

## CCc1cccc(CCl)c1

bond  radicals formed                              bond dissociation enthalpy (kJ/mol)
C-C   [CH3] (methyl radical) + [CH2]c1cccc(CCl)c1  325.0
C-C   [CH2]C (ethyl radical) + ClCc1c[c]ccc1       428.9
C-C   CCc1c[c]ccc1 + [CH2]Cl                       421.3
C-Cl  [CH2]c1cccc(CC)c1 + [Cl] (chlorine atom)     300.1
C-H   [CH2]Cc1cccc(CCl)c1 + [H] (hydrogen atom)    425.8
C-H   C[CH]c1cccc(CCl)c1 + [H] (hydrogen atom)     366.0
C-H   CCc1[c]ccc(CCl)c1 + [H] (hydrogen atom)      472.0
C-H   CCc1c[c]cc(CCl)c1 + [H] (hydrogen atom)      471.5
C-H   CCc1cc[c]c(CCl)c1 + [H] (hydrogen atom)      474.3
C-H   CCc1cccc([CH]Cl)c1 + [H] (hydrogen atom)     361.3
C-H   CCc1[c]c(CCl)ccc1 + [H] (hydrogen atom)      472.6

## CC(=O)OCC(=O)Nc1cccc(CO)c1

bond  radicals formed                                          bond dissociation enthalpy (kJ/mol)
C-C   [CH3] (methyl radical) + O=[C]OCC(=O)Nc1cccc(CO)c1       398.9
C-O   C[C]=O (acetyl radical) + [O]CC(=O)Nc1cccc(CO)c1         409.5
C-O   CC([O])=O + [CH2]C(=O)Nc1cccc(CO)c1                      351.9
C-C   [CH2]OC(C)=O + O=[C]Nc1cccc(CO)c1                        360.7
C-N   CC(=O)OC[C]=O + [NH]c1cccc(CO)c1                         356.5
C-N   CC(=O)OCC([NH])=O + OCc1c[c]ccc1                         467.7
C-C   CC(=O)OCC(=O)Nc1c[c]ccc1 + [CH2]O                        415.9
C-O   [CH2]c1cccc(NC(=O)COC(C)=O)c1 + [OH] (hydroxyl radical)  342.1
C-H   [CH2]C(=O)OCC(=O)Nc1cccc(CO)c1 + [H] (hydrogen atom)     413.5
C-H   CC(=O)O[CH]C(=O)Nc1cccc(CO)c1 + [H] (hydrogen atom)      386.8
N-H   CC(=O)OCC(=O)[N]c1cccc(CO)c1 + [H] (hydrogen atom)       408.5
C-H   CC(=O)OCC(=O)Nc1[c]ccc(CO)c1 + [H] (hydrogen atom)       475.0
C-H   CC(=O)OCC(=O)Nc1c[c]cc(CO)c1 + [H] (hydrogen atom)       472.1
C-H   CC(=O)OCC(=O)Nc1cc[c]c(CO)c1 + [H] (hydrogen atom)       474.6
C-H   CC(=O)OCC(=O)Nc1cccc([CH]O)c1 + [H] (hydrogen atom)      351.3
O-H   CC(=O)OCC(=O)Nc1cccc(C[O])c1 + [H] (hydrogen atom)       438.2
C-H   CC(=O)OCC(=O)Nc1[c]c(CO)ccc1 + [H] (hydrogen atom)       475.3

## c1ccc(-c2ccc(C3CO3)s2)cc1

bond  radicals formed                                    bond dissociation enthalpy (kJ/mol)
C-C   [c]1ccccc1 (phenyl radical) + [c]1ccc(C2CO2)s1     514.2
C-C   [c]1ccc(-c2ccccc2)s1 + [CH]1CO1                    474.1
C-H   [c]1ccc(-c2ccc(C3CO3)s2)cc1 + [H] (hydrogen atom)  473.2
C-H   [c]1cccc(-c2ccc(C3CO3)s2)c1 + [H] (hydrogen atom)  471.7
C-H   [c]1ccccc1-c1ccc(C2CO2)s1 + [H] (hydrogen atom)    470.9
C-H   [c]1cc(C2CO2)sc1-c1ccccc1 + [H] (hydrogen atom)    481.1
C-H   [c]1cc(-c2ccccc2)sc1C1CO1 + [H] (hydrogen atom)    482.8
C-H   c1ccc(-c2ccc([C]3CO3)s2)cc1 + [H] (hydrogen atom)  389.5
C-H   [CH]1OC1c1ccc(-c2ccccc2)s1 + [H] (hydrogen atom)   432.8